Enthalpies of homolysis (calculated, gas phase, 298.15 K, ±0.5 kcal/mol)

COCC(C#N)C(=O)OC:

bond  radicals formed                             enthalpy of homolysis (kcal/mol)
C-C   [CH2]OC + COC(=O)[CH]C#N                    76.4
C-C   COC[CH]C#N + CO[C]=O                        82.8
C-O   methyl radical, [CH3] + COC(=O)C(C#N)C[O]   84.9
C-O   methoxy radical, C[O] + [CH2]C(C#N)C(=O)OC  87.2
C-H   COC[C](C#N)C(=O)OC + hydrogen atom, [H]     89.7
C-O   COCC(C#N)C([O])=O + methyl radical, [CH3]   90.4
C-H   CO[CH]C(C#N)C(=O)OC + hydrogen atom, [H]    96.4
C-H   [CH2]OCC(C#N)C(=O)OC + hydrogen atom, [H]   97.3
C-H   [CH2]OC(=O)C(C#N)COC + hydrogen atom, [H]   100.3
C-O   COCC([C]=O)C#N + methoxy radical, C[O]      102.0
C-C   COC[CH]C(=O)OC + [C]#N                      110.8

COCC(C#N)CBr:

bond  radicals formed                         enthalpy of homolysis (kcal/mol)
C-Br  [CH2]C(C#N)COC + bromine atom, [Br]     70.8
C-C   [CH2]OC + N#C[CH]CBr                    78.6
C-C   COC[CH]C#N + [CH2]Br                    81.7
C-O   methyl radical, [CH3] + N#CC(C[O])CBr   84.8
C-O   methoxy radical, C[O] + [CH2]C(C#N)CBr  87.4
C-H   COC[C](C#N)CBr + hydrogen atom, [H]     90.2
C-H   CO[CH]C(C#N)CBr + hydrogen atom, [H]    96.1
C-H   [CH2]OCC(C#N)CBr + hydrogen atom, [H]   97.3
C-H   COCC(C#N)[CH]Br + hydrogen atom, [H]    100.3
C-C   COC[CH]CBr + [C]#N                      114.9

COCC(C#N)CC(=O)OC:

bond  radicals formed                              enthalpy of homolysis (kcal/mol)
C-C   [CH2]OC + COC(=O)C[CH]C#N                    79.2
C-C   COC[CH]C#N + [CH2]C(=O)OC                    79.2
C-O   methyl radical, [CH3] + COC(=O)CC(C#N)C[O]   84.3
C-O   methoxy radical, C[O] + [CH2]C(C#N)CC(=O)OC  87.0
C-O   COCC(C#N)CC([O])=O + methyl radical, [CH3]   89.4
C-H   COC[C](C#N)CC(=O)OC + hydrogen atom, [H]     91.6
C-C   [CH2]C(C#N)COC + CO[C]=O                     94.7
C-H   CO[CH]C(C#N)CC(=O)OC + hydrogen atom, [H]    96.2
C-H   COCC(C#N)[CH]C(=O)OC + hydrogen atom, [H]    96.5
C-H   [CH2]OCC(C#N)CC(=O)OC + hydrogen atom, [H]   97.1
C-H   [CH2]OC(=O)CC(C#N)COC + hydrogen atom, [H]   99.7
C-O   COCC(C#N)C[C]=O + methoxy radical, C[O]      101.3
C-C   COC[CH]CC(=O)OC + [C]#N                      119.6

COCC(C)C#N:

bond  radicals formed                       enthalpy of homolysis (kcal/mol)
C-C   [CH2]OC + C[CH]C#N                    78.3
C-C   COC[CH]C#N + methyl radical, [CH3]    83.6
C-O   methyl radical, [CH3] + CC(C#N)C[O]   84.2
C-O   methoxy radical, C[O] + [CH2]C(C)C#N  87.1
C-H   COC[C](C)C#N + hydrogen atom, [H]     91.2
C-H   CO[CH]C(C)C#N + hydrogen atom, [H]    96.1
C-H   [CH2]OCC(C)C#N + hydrogen atom, [H]   97.0
C-H   [CH2]C(C#N)COC + hydrogen atom, [H]   103.2
C-C   C[CH]COC + [C]#N                      120.1

COCCC(C#N)CCO:

bond  radicals formed                            enthalpy of homolysis (kcal/mol)
C-C   COCC[CH]C#N + [CH2]CO                      82.7
C-C   [CH2]COC + N#C[CH]CCO                      83.3
C-O   methyl radical, [CH3] + N#CC(CC[O])CCO     84.5
C-O   methoxy radical, C[O] + [CH2]CC(C#N)CCO    86.0
C-C   [CH2]C(C#N)CCOC + [CH2]O                   87.8
C-C   [CH2]OC + [CH2]C(C#N)CCO                   88.1
C-H   COCC[C](C#N)CCO + hydrogen atom, [H]       90.2
C-H   COCCC(C#N)C[CH]O + hydrogen atom, [H]      92.1
C-O   [CH2]CC(C#N)CCOC + hydroxyl radical, [OH]  94.1
C-H   CO[CH]CC(C#N)CCO + hydrogen atom, [H]      95.3
C-H   [CH2]OCCC(C#N)CCO + hydrogen atom, [H]     96.9
C-H   COCCC(C#N)[CH]CO + hydrogen atom, [H]      99.6
C-H   COC[CH]C(C#N)CCO + hydrogen atom, [H]      100.4
O-H   COCCC(C#N)CC[O] + hydrogen atom, [H]       104.8
C-C   COCC[CH]CCO + [C]#N                        118.6

COCCC(N)C#N:

bond  radicals formed                        enthalpy of homolysis (kcal/mol)
C-C   [CH2]COC + N#C[CH]N                    76.0
C-N   COCC[CH]C#N + amino radical, [NH2]     78.6
C-H   COCC[C](N)C#N + hydrogen atom, [H]     81.7
C-O   methyl radical, [CH3] + N#CC(N)CC[O]   84.4
C-O   methoxy radical, C[O] + [CH2]CC(N)C#N  86.7
C-C   [CH2]OC + [CH2]C(N)C#N                 89.3
C-H   CO[CH]CC(N)C#N + hydrogen atom, [H]    95.2
C-H   [CH2]OCCC(N)C#N + hydrogen atom, [H]   96.9
C-H   COC[CH]C(N)C#N + hydrogen atom, [H]    102.1
N-H   COCCC([NH])C#N + hydrogen atom, [H]    102.4
C-C   COCC[CH]N + [C]#N                      112.1

COc1ccc(CC(N)C#N)cc1:

bond  radicals formed                                enthalpy of homolysis (kcal/mol)
C-C   [CH2]c1ccc(OC)cc1 + N#C[CH]N                   63.1
C-O   methyl radical, [CH3] + N#CC(N)Cc1ccc([O])cc1  65.4
C-N   COc1ccc(C[CH]C#N)cc1 + amino radical, [NH2]    79.5
C-H   COc1ccc(C[C](N)C#N)cc1 + hydrogen atom, [H]    84.2
C-H   COc1ccc([CH]C(N)C#N)cc1 + hydrogen atom, [H]   91.7
C-H   [CH2]Oc1ccc(CC(N)C#N)cc1 + hydrogen atom, [H]  97.7
C-O   methoxy radical, C[O] + N#CC(N)Cc1cc[c]cc1     102.1
N-H   COc1ccc(CC([NH])C#N)cc1 + hydrogen atom, [H]   103.5
C-C   COc1cc[c]cc1 + [CH2]C(N)C#N                    106.5
C-H   COc1[c]cc(CC(N)C#N)cc1 + hydrogen atom, [H]    112.7
C-H   COc1c[c]c(CC(N)C#N)cc1 + hydrogen atom, [H]    112.8
C-C   COc1ccc(C[CH]N)cc1 + [C]#N                     112.9

CP(C)CC(C#N)c1cccs1:

bond  radicals formed                               enthalpy of homolysis (kcal/mol)
C-C   [CH2]P(C)C + N#C[CH]c1cccs1                   64.1
C-P   methyl radical, [CH3] + C[P]CC(C#N)c1cccs1    75.5
C-P   C[P]C + [CH2]C(C#N)c1cccs1                    75.6
C-H   CP(C)C[C](C#N)c1cccs1 + hydrogen atom, [H]    76.0
C-C   CP(C)C[CH]C#N + [c]1cccs1                     96.5
C-H   CP(C)[CH]C(C#N)c1cccs1 + hydrogen atom, [H]   97.1
C-H   [CH2]P(C)CC(C#N)c1cccs1 + hydrogen atom, [H]  97.5
C-C   CP(C)C[CH]c1cccs1 + [C]#N                     101.3
C-H   CP(C)CC(C#N)c1c[c]cs1 + hydrogen atom, [H]    115.8
C-H   CP(C)CC(C#N)c1[c]ccs1 + hydrogen atom, [H]    116.1
C-H   CP(C)CC(C#N)c1cc[c]s1 + hydrogen atom, [H]    117.8